A distorted molecule: computed positions (Å) and forces (kJ/mol/Å, ±0.9); atoms in the order of the SMILES, hydrogens last

CN(/C=C/c1ccc(N)cc1)C[N+](=O)[O-]

Energy above the relaxed shape: 271.7 kJ/mol

C1: at (-0.611, -1.447, 3.034); force (0.3, -1.2, 2.2)
N2: at (-1.354, -1.500, 1.792); force (6.6, 7.0, -3.7)
C3: at (-0.891, -0.748, 0.714); force (-5.1, 1.1, -12.5)
C4: at (0.122, 0.129, 0.750); force (38.0, 40.3, 24.9)
C5: at (0.552, 0.960, -0.378); force (-399.7, -472.6, -241.3)
C6: at (0.164, 0.730, -1.703); force (-92.1, -109.9, -73.1)
C7: at (0.589, 1.553, -2.733); force (-12.3, -8.9, -21.3)
C8: at (1.428, 2.641, -2.480); force (40.8, 84.9, -141.1)
N9: at (1.908, 3.430, -3.530); force (-17.2, -10.8, -5.8)
C10: at (1.835, 2.871, -1.167); force (141.5, 330.5, -592.2)
C11: at (1.305, 1.982, -0.445); force (406.9, 226.8, 1346.9)
C12: at (-2.087, -2.655, 1.514); force (1.0, -2.4, -0.4)
N13: at (-1.228, -3.881, 1.123); force (2.4, -1.6, -0.2)
O14: at (-0.020, -3.745, 1.075); force (-3.5, 0.2, 0.3)
O15: at (-1.849, -4.906, 0.897); force (0.8, 2.4, 0.1)
H16: at (-0.593, -0.423, 3.404); force (0.7, 1.1, -0.1)
H17: at (0.414, -1.801, 2.906); force (-0.2, 0.1, 0.1)
H18: at (-1.111, -2.072, 3.771); force (-0.2, 0.3, -0.5)
H19: at (-1.464, -0.901, -0.193); force (1.1, 0.2, 1.2)
H20: at (0.671, 0.270, 1.673); force (3.7, 6.3, -3.4)
H21: at (-0.467, -0.115, -1.945); force (-6.3, -4.0, -19.8)
H22: at (0.281, 1.344, -3.749); force (1.5, 0.5, 3.4)
H23: at (2.180, 4.359, -3.253); force (0.7, 0.2, 0.0)
H24: at (1.304, 3.456, -4.334); force (3.4, 1.0, -4.9)
H25: at (2.497, 3.700, -0.949); force (-12.9, -29.7, 45.9)
H26: at (1.729, 2.245, 0.871); force (-99.1, -63.2, -302.4)
H27: at (-2.749, -2.527, 0.663); force (-1.9, 0.4, -1.6)
H28: at (-2.651, -3.009, 2.373); force (1.0, 0.8, -0.5)